**Computed effects of one substituent (isolated molecules, 298.15 K, machine-learned potential, ±2 kJ/mol)**

**Bond dissociation enthalpy**

| substituent | molecule | product | bond dissociation enthalpy (kJ/mol) |
| --- | --- | --- | --- |
| carbamoyl | CC(=O)Nc1cc2cccc(C(N)=O)c2[nH]1 | CC(=O)NC1=Cc2cccc(C(N)=O)c2[N]1 + [H] | 361 |
| dimethylamino | CC(=O)Nc1cc2cccc(N(C)C)c2[nH]1 | CC(=O)NC1=Cc2cccc(N(C)C)c2[N]1 + [H] | 362 |
| mercapto | CC(=O)Nc1cc2cccc(S)c2[nH]1 | CC(=O)NC1=Cc2cccc(S)c2[N]1 + [H] | 370 |
| cyclopropyl | CC(=O)Nc1cc2cccc(C3CC3)c2[nH]1 | CC(=O)NC1=Cc2cccc(C3CC3)c2[N]1 + [H] | 373 |
| trifluoromethyl | CC(=O)Nc1cc2cccc(C(F)(F)F)c2[nH]1 | CC(=O)NC1=Cc2cccc(C(F)(F)F)c2[N]1 + [H] | 381 |
| acetyl | CC(=O)Nc1cc2cccc(C(C)=O)c2[nH]1 | CC(=O)NC1=Cc2cccc(C(C)=O)c2[N]1 + [H] | 383 |
| methoxycarbonyl | COC(=O)c1cccc2cc(NC(C)=O)[nH]c12 | COC(=O)c1cccc2c1[N]C(NC(C)=O)=C2 + [H] | 394 |
| carboxy | CC(=O)Nc1cc2cccc(C(=O)O)c2[nH]1 | CC(=O)NC1=Cc2cccc(C(=O)O)c2[N]1 + [H] | 395 |

| substituent | molecule | product | bond dissociation enthalpy (kJ/mol) |
| --- | --- | --- | --- |
| dimethylamino | CN(C)c1cccc(C(=O)CC=O)c1 | CN(C)c1[c]c(C(=O)CC=O)ccc1 + [H] | 463 |
| phenyl | O=CCC(=O)c1cccc(-c2ccccc2)c1 | O=CCC(=O)c1[c]c(-c2ccccc2)ccc1 + [H] | 468 |
| methoxy | COc1cccc(C(=O)CC=O)c1 | COc1[c]c(C(=O)CC=O)ccc1 + [H] | 470 |
| amino | Nc1cccc(C(=O)CC=O)c1 | Nc1[c]c(C(=O)CC=O)ccc1 + [H] | 473 |
| hydroxy | O=CCC(=O)c1cccc(O)c1 | O=CCC(=O)c1[c]c(O)ccc1 + [H] | 475 |
| trifluoromethyl | O=CCC(=O)c1cccc(C(F)(F)F)c1 | O=CCC(=O)c1[c]c(C(F)(F)F)ccc1 + [H] | 475 |
| cyano | N#Cc1cccc(C(=O)CC=O)c1 | N#Cc1[c]c(C(=O)CC=O)ccc1 + [H] | 476 |
| chloro | O=CCC(=O)c1cccc(Cl)c1 | O=CCC(=O)c1[c]c(Cl)ccc1 + [H] | 477 |

**Deprotonation enthalpy**

| substituent | molecule | product | deprotonation enthalpy (kJ/mol) |
| --- | --- | --- | --- |
| 4-cyanophenyl | N#Cc1ccc(CC(=O)O)cc1 | N#Cc1ccc(CC(=O)[O-])cc1 | 1391 |
| formyl | O=CCC(=O)O | O=CCC(=O)[O-] | 1399 |
| 4-chlorophenyl | O=C(O)Cc1ccc(Cl)cc1 | O=C([O-])Cc1ccc(Cl)cc1 | 1412 |
| fluoromethyl | O=C(O)CCF | O=C([O-])CCF | 1420 |
| 2-furyl | O=C(O)Cc1ccco1 | O=C([O-])Cc1ccco1 | 1422 |
| 2-oxopropyl | CC(=O)CCC(=O)O | CC(=O)CCC(=O)[O-] | 1426 |
| dimethylphosphino | CP(C)CC(=O)O | CP(C)CC(=O)[O-] | 1427 |
| H | CC(=O)O | CC(=O)[O-] | 1456 |